Isomers, calculated (isolated molecules, 298.15 K)

C9H11NO3 (±2 kJ/mol)

isomer	relative enthalpy (kJ/mol)
N[C@H](CC(=O)O)Oc1ccccc1	0.0
CC(=O)OC[C@H](O)c1ccncc1	33.0
CC(=O)CC/C(=N/O)c1ccco1	239.3

C5H8O2 (±1.4 kJ/mol)

isomer	relative enthalpy (kJ/mol)
C=C[C@H](C=O)CO	0.0
CC[C@H]1O[C@@H]1C=O	33.0
C1C[C@H]2O[C@H]2CO1	44.2
COC1=C[C@H](O)C1	79.0

C10H11F2NO (±1 kJ/mol)

isomer	relative enthalpy (kJ/mol)
Nc1ccc([C@H](O)/C=C/C(F)F)cc1	0.0
Nc1ccc([C@H](O)/C=C\C(F)F)cc1	9.6

C19H33N3OS (±4 kJ/mol)

isomer	relative enthalpy (kJ/mol)
NC(=O)[C@H]1C[C@H](N)C[C@@H]2NC[C@@H](CC[C@H]3C[C@H]4CCC[C@@H]34)SC[C@@H]21	0.0
O=C(N[C@H]1C[C@H]2[C@@H](CN[C@@H]2CCC[C@@H]2CCCN2)CS1)C1CCC1	62.8
Nc1cc(CCCC[C@H]2CC[C@@H]3SCCCCC[C@@H]3OCN2)c[nH]1	81.3